## Computed geometry and vibrations of COCNC(=O)OC[N+](=O)[O-], C4H8N2O5 (gas phase, Å, at the energy minimum)

Harmonic vibrations (cm^-1): 45, 46, 60, 96, 110, 139, 216, 243, 328, 355, 376, 402, 522, 554, 571, 621, 693, 724, 790, 907, 915, 949, 1077, 1108, 1126, 1176, 1186, 1212, 1231, 1262, 1306, 1349, 1385, 1413, 1432, 1472, 1484, 1502, 1503, 1520, 1559, 1638, 1828, 3023, 3063, 3094, 3124, 3143, 3156, 3206, 3642
Zero-point energy: 382 kJ/mol
Entropy at 298.15 K (vibrations below 60 cm^-1 counted as 60): 446.0 J/(mol K)
Rotational constants (GHz): 2.217, 0.638, 0.555

19
COCNC(=O)OC[N+](=O)[O-]
O -0.428 -0.217 1.422
H -0.389 -1.460 -1.456
O 3.558 0.524 1.761
N 2.653 0.226 1.002
O -2.011 0.751 -1.691
C -1.318 1.823 -1.068
C 2.020 -1.123 1.276
H -1.394 2.672 -1.739
C -2.117 -0.376 -0.876
O 2.226 0.895 0.083
H -2.505 -0.122 0.112
H -0.266 1.583 -0.908
C -0.112 -0.826 0.433
N -0.858 -1.052 -0.666
H 2.831 -1.840 1.255
H -1.775 2.069 -0.106
H 1.571 -1.029 2.260
H -2.796 -1.052 -1.386
O 1.110 -1.447 0.291